Computed bonds broken and formed (isolated molecules, 298.15 K, bond dissociation enthalpies in kJ/mol, machine-learned potential, ±2 kJ/mol)

O=C(O)CO + methane, C -> acetic acid, CC(=O)O + methanol, CO: ΔH 20.4 kJ/mol
  broken: C-C in O=C(O)CO 376.3, C-H in methane, C 438.0
  formed: C-C in acetic acid, CC(=O)O 392.3, C-H in methanol, CO 401.6

OC(S)c1ccno1 + methane, C -> CC(O)c1ccno1 + hydrogen sulfide, S: ΔH -11.2 kJ/mol
  broken: C-S in OC(S)c1ccno1 249.4, C-H in methane, C 438.0
  formed: C-C in CC(O)c1ccno1 318.1, S-H in hydrogen sulfide, S 380.5

N#CC=CCF + chloromethane, CCl -> acetonitrile, CC#N + FCC=CCl: ΔH -4.4 kJ/mol
  broken: C-C in N#CC=CCF 554.4, C-Cl in chloromethane, CCl 349.7
  formed: C-C in acetonitrile, CC#N 511.7, C-Cl in FCC=CCl 396.8

COC(=O)C(=O)B(O)O + hydrogen chloride, Cl -> O=C(Cl)B(O)O + methyl formate, COC=O: ΔH -5.5 kJ/mol
  broken: C-C in COC(=O)C(=O)B(O)O 319.7, Cl-H in hydrogen chloride, Cl 431.1
  formed: C-Cl in O=C(Cl)B(O)O 340.4, C-H in methyl formate, COC=O 415.9

COC1CNC1P(C)C + ammonia, N -> CON + CP(C)C1CCN1: ΔH 168.6 kJ/mol
  broken: O-C in COC1CNC1P(C)C 369.2, N-H in ammonia, N 448.6
  formed: O-N in CON 231.3, C-H in CP(C)C1CCN1 417.9